**Computed conformers (gas phase, atoms numbered as in the SMILES, hydrogens last, ±0.1 kcal/mol)**

OB(O)[C@@H]1CC[C@@H]1OC(F)(F)F:

conformer: shape | energy above the lowest (kcal/mol)
1: H13-O1-B2-O3 179°; O1-B2-O3-H14 1°; O1-B2-C4-C5 120°; C6-C7-O8-C9 81°; C7-O8-C9-F10 -179°; hydrogen bond O1-H···O8 1.98 Å | 0.00
2: H13-O1-B2-O3 -2°; O1-B2-O3-H14 176°; O1-B2-C4-C5 -1°; C6-C7-O8-C9 164°; C7-O8-C9-F10 175° | 0.50
3: H13-O1-B2-O3 3°; O1-B2-O3-H14 179°; O1-B2-C4-C5 -160°; C6-C7-O8-C9 85°; C7-O8-C9-F10 63° | 3.11

OB(O)[C@@H]1CC[C@H]1OC(F)(F)F:

1: H13-O1-B2-O3 2°; O1-B2-O3-H14 -179°; O1-B2-C4-C5 -26°; C6-C7-O8-C9 -163°; C7-O8-C9-F10 56° | 0.00
2: H13-O1-B2-O3 1°; O1-B2-O3-H14 179°; O1-B2-C4-C5 -20°; C6-C7-O8-C9 -87°; C7-O8-C9-F10 175° | 0.11
3: H13-O1-B2-O3 179°; O1-B2-O3-H14 0°; O1-B2-C4-C5 -110°; C6-C7-O8-C9 -86°; C7-O8-C9-F10 177° | 0.42

CCc1cccc(NCCc2ccccc2)c1:

1: C1-C2-C3-C4 89°; C6-C7-N8-C9 -155°; C7-N8-C9-C10 62°; N8-C9-C10-C11 59°; C9-C10-C11-C12 85° | 0.00
2: C1-C2-C3-C4 81°; C6-C7-N8-C9 27°; C7-N8-C9-C10 62°; N8-C9-C10-C11 57°; C9-C10-C11-C12 -92° | 0.05
3: C1-C2-C3-C4 94°; C6-C7-N8-C9 28°; C7-N8-C9-C10 63°; N8-C9-C10-C11 57°; C9-C10-C11-C12 -93° | 0.05
4: C1-C2-C3-C4 -89°; C6-C7-N8-C9 -155°; C7-N8-C9-C10 62°; N8-C9-C10-C11 60°; C9-C10-C11-C12 -90° | 0.06
5: C1-C2-C3-C4 -90°; C6-C7-N8-C9 -165°; C7-N8-C9-C10 177°; N8-C9-C10-C11 -60°; C9-C10-C11-C12 104° | 0.71

CC(=O)NCO[SiH2]S:

1: C1-C2-N4-C5 -177°; C2-N4-C5-O6 77°; N4-C5-O6-Si7 -81°; C5-O6-Si7-S8 -44°; O6-Si7-S8-H17 -94° | 0.00
2: C1-C2-N4-C5 -173°; C2-N4-C5-O6 81°; N4-C5-O6-Si7 -129°; C5-O6-Si7-S8 -72°; O6-Si7-S8-H17 92° | 2.17
3: C1-C2-N4-C5 17°; C2-N4-C5-O6 77°; N4-C5-O6-Si7 -166°; C5-O6-Si7-S8 61°; O6-Si7-S8-H17 70° | 3.00
4: C1-C2-N4-C5 16°; C2-N4-C5-O6 73°; N4-C5-O6-Si7 165°; C5-O6-Si7-S8 -58°; O6-Si7-S8-H17 -68° | 3.21

CCO[C@@H]1C[C@@H](C(=O)[C@@H](OC)Oc2cnncn2)c2n[nH]cc21:

1: C1-C2-O3-C4 -174°; C2-O3-C4-C5 -72°; C5-C6-C7-O8 1°; C6-C7-C9-O10 63°; C7-C9-O10-C11 -165° | 0.00
2: C1-C2-O3-C4 70°; C2-O3-C4-C5 177°; C5-C6-C7-O8 8°; C6-C7-C9-O10 23°; C7-C9-O10-C11 -155° | 0.86
3: C1-C2-O3-C4 164°; C2-O3-C4-C5 62°; C5-C6-C7-O8 0°; C6-C7-C9-O10 60°; C7-C9-O10-C11 -165° | 1.67
4: C1-C2-O3-C4 -177°; C2-O3-C4-C5 -73°; C5-C6-C7-O8 -80°; C6-C7-C9-O10 -174°; C7-C9-O10-C11 -85° | 2.82

CCO[C@@H]1C[C@H](C(=O)[C@@H](OC)Oc2cnncn2)c2n[nH]cc21:

1: C1-C2-O3-C4 177°; C2-O3-C4-C5 -177°; C5-C6-C7-O8 18°; C6-C7-C9-O10 -161°; C7-C9-O10-C11 -92° | 0.00
2: C1-C2-O3-C4 175°; C2-O3-C4-C5 -173°; C5-C6-C7-O8 8°; C6-C7-C9-O10 -154°; C7-C9-O10-C11 -96° | 0.66
3: C1-C2-O3-C4 -177°; C2-O3-C4-C5 67°; C5-C6-C7-O8 -97°; C6-C7-C9-O10 72°; C7-C9-O10-C11 53° | 0.77
4: C1-C2-O3-C4 174°; C2-O3-C4-C5 59°; C5-C6-C7-O8 26°; C6-C7-C9-O10 94°; C7-C9-O10-C11 67° | 1.08
5: C1-C2-O3-C4 176°; C2-O3-C4-C5 -172°; C5-C6-C7-O8 98°; C6-C7-C9-O10 47°; C7-C9-O10-C11 -152° | 1.85